## Acidities of C#CC1CC(CO)CCC1=O (computed, gas phase, 298.15 K, machine-learned potential, ±2 kJ/mol)

ion formed	atom	deprotonation enthalpy (kJ/mol)
C#C[C-]1CC(CO)CCC1=O	C	1457
C#CC1CC(CO)C[CH-]C1=O	C	1509
C#CC1CC(C[O-])CCC1=O	O	1511
[C-]#CC1CC(CO)CCC1=O	C	1518